## Bond lengths and angles (calculated, gas phase, atoms numbered as in the SMILES, hydrogens last)

### C=C[C@@H](CC)S/C=C/[S@](C)=O

{"bond": "C1=C2", "length_angstrom": 1.332}
{"bond": "C2-C3", "length_angstrom": 1.491}
{"bond": "C3-C4", "length_angstrom": 1.528}
{"bond": "C4-C5", "length_angstrom": 1.522}
{"bond": "C3-S6", "length_angstrom": 1.829}
{"bond": "S6-C7", "length_angstrom": 1.737}
{"bond": "C7=C8", "length_angstrom": 1.334}
{"bond": "C8-S9", "length_angstrom": 1.773}
{"bond": "S9-C10", "length_angstrom": 1.799}
{"bond": "S9=O11", "length_angstrom": 1.482}
{"bond": "C1-H12", "length_angstrom": 1.083}
{"bond": "C1-H13", "length_angstrom": 1.080}
{"bond": "C2-H14", "length_angstrom": 1.085}
{"bond": "C3-H15", "length_angstrom": 1.092}
{"bond": "C4-H16", "length_angstrom": 1.091}
{"bond": "C4-H17", "length_angstrom": 1.092}
{"bond": "C5-H18", "length_angstrom": 1.090}
{"bond": "C5-H19", "length_angstrom": 1.089}
{"bond": "C5-H20", "length_angstrom": 1.089}
{"bond": "C7-H21", "length_angstrom": 1.086}
{"bond": "C8-H22", "length_angstrom": 1.082}
{"bond": "C10-H23", "length_angstrom": 1.087}
{"bond": "C10-H24", "length_angstrom": 1.088}
{"bond": "C10-H25", "length_angstrom": 1.089}

{"angle": "C1-C2-C3", "value_degrees": 124.0}
{"angle": "C2-C3-C4", "value_degrees": 112.8}
{"angle": "C2-C3-S6", "value_degrees": 110.4}
{"angle": "C4-C3-S6", "value_degrees": 106.4}
{"angle": "C3-C4-C5", "value_degrees": 112.0}
{"angle": "C3-S6-C7", "value_degrees": 100.5}
{"angle": "S6-C7-C8", "value_degrees": 124.4}
{"angle": "C7-C8-S9", "value_degrees": 117.8}
{"angle": "C8-S9-C10", "value_degrees": 96.3}
{"angle": "C8-S9-O11", "value_degrees": 107.1}
{"angle": "C10-S9-O11", "value_degrees": 106.6}

### C=C[C@@H](CC)S/C=C\[S@@](C)=O

{"bond": "C1=C2", "length_angstrom": 1.333}
{"bond": "C2-C3", "length_angstrom": 1.491}
{"bond": "C3-C4", "length_angstrom": 1.528}
{"bond": "C4-C5", "length_angstrom": 1.522}
{"bond": "C3-S6", "length_angstrom": 1.831}
{"bond": "S6-C7", "length_angstrom": 1.742}
{"bond": "C7=C8", "length_angstrom": 1.337}
{"bond": "C8-S9", "length_angstrom": 1.771}
{"bond": "S9-C10", "length_angstrom": 1.800}
{"bond": "S9=O11", "length_angstrom": 1.481}
{"bond": "C1-H12", "length_angstrom": 1.083}
{"bond": "C1-H13", "length_angstrom": 1.080}
{"bond": "C2-H14", "length_angstrom": 1.085}
{"bond": "C3-H15", "length_angstrom": 1.091}
{"bond": "C4-H16", "length_angstrom": 1.091}
{"bond": "C4-H17", "length_angstrom": 1.093}
{"bond": "C5-H18", "length_angstrom": 1.089}
{"bond": "C5-H19", "length_angstrom": 1.090}
{"bond": "C5-H20", "length_angstrom": 1.088}
{"bond": "C7-H21", "length_angstrom": 1.084}
{"bond": "C8-H22", "length_angstrom": 1.083}
{"bond": "C10-H23", "length_angstrom": 1.088}
{"bond": "C10-H24", "length_angstrom": 1.089}
{"bond": "C10-H25", "length_angstrom": 1.087}

{"angle": "C1-C2-C3", "value_degrees": 124.0}
{"angle": "C2-C3-C4", "value_degrees": 112.6}
{"angle": "C2-C3-S6", "value_degrees": 110.6}
{"angle": "C4-C3-S6", "value_degrees": 106.2}
{"angle": "C3-C4-C5", "value_degrees": 111.9}
{"angle": "C3-S6-C7", "value_degrees": 100.7}
{"angle": "S6-C7-C8", "value_degrees": 124.0}
{"angle": "C7-C8-S9", "value_degrees": 123.2}
{"angle": "C8-S9-C10", "value_degrees": 96.3}
{"angle": "C8-S9-O11", "value_degrees": 106.5}
{"angle": "C10-S9-O11", "value_degrees": 106.7}

### C=C[C@@H](CC)S/C=C\[S@](C)=O

{"bond": "C1=C2", "length_angstrom": 1.333}
{"bond": "C2-C3", "length_angstrom": 1.491}
{"bond": "C3-C4", "length_angstrom": 1.529}
{"bond": "C4-C5", "length_angstrom": 1.522}
{"bond": "C3-S6", "length_angstrom": 1.829}
{"bond": "S6-C7", "length_angstrom": 1.743}
{"bond": "C7=C8", "length_angstrom": 1.337}
{"bond": "C8-S9", "length_angstrom": 1.771}
{"bond": "S9-C10", "length_angstrom": 1.800}
{"bond": "S9=O11", "length_angstrom": 1.481}
{"bond": "C1-H12", "length_angstrom": 1.080}
{"bond": "C1-H13", "length_angstrom": 1.083}
{"bond": "C2-H14", "length_angstrom": 1.085}
{"bond": "C3-H15", "length_angstrom": 1.092}
{"bond": "C4-H16", "length_angstrom": 1.092}
{"bond": "C4-H17", "length_angstrom": 1.091}
{"bond": "C5-H18", "length_angstrom": 1.090}
{"bond": "C5-H19", "length_angstrom": 1.088}
{"bond": "C5-H20", "length_angstrom": 1.089}
{"bond": "C7-H21", "length_angstrom": 1.083}
{"bond": "C8-H22", "length_angstrom": 1.083}
{"bond": "C10-H23", "length_angstrom": 1.088}
{"bond": "C10-H24", "length_angstrom": 1.088}
{"bond": "C10-H25", "length_angstrom": 1.089}

{"angle": "C1-C2-C3", "value_degrees": 123.9}
{"angle": "C2-C3-C4", "value_degrees": 112.7}
{"angle": "C2-C3-S6", "value_degrees": 110.5}
{"angle": "C4-C3-S6", "value_degrees": 106.3}
{"angle": "C3-C4-C5", "value_degrees": 112.0}
{"angle": "C3-S6-C7", "value_degrees": 100.2}
{"angle": "S6-C7-C8", "value_degrees": 124.3}
{"angle": "C7-C8-S9", "value_degrees": 122.8}
{"angle": "C8-S9-C10", "value_degrees": 96.2}
{"angle": "C8-S9-O11", "value_degrees": 106.7}
{"angle": "C10-S9-O11", "value_degrees": 106.7}

### C=C[C@@H](CC)S/C=C\SC

{"bond": "C1=C2", "length_angstrom": 1.333}
{"bond": "C2-C3", "length_angstrom": 1.498}
{"bond": "C3-C4", "length_angstrom": 1.523}
{"bond": "C4-C5", "length_angstrom": 1.521}
{"bond": "C3-S6", "length_angstrom": 1.835}
{"bond": "S6-C7", "length_angstrom": 1.745}
{"bond": "C7=C8", "length_angstrom": 1.341}
{"bond": "C8-S9", "length_angstrom": 1.745}
{"bond": "S9-C10", "length_angstrom": 1.803}
{"bond": "C1-H11", "length_angstrom": 1.080}
{"bond": "C1-H12", "length_angstrom": 1.081}
{"bond": "C2-H13", "length_angstrom": 1.084}
{"bond": "C3-H14", "length_angstrom": 1.094}
{"bond": "C4-H15", "length_angstrom": 1.093}
{"bond": "C4-H16", "length_angstrom": 1.092}
{"bond": "C5-H17", "length_angstrom": 1.089}
{"bond": "C5-H18", "length_angstrom": 1.089}
{"bond": "C5-H19", "length_angstrom": 1.091}
{"bond": "C7-H20", "length_angstrom": 1.083}
{"bond": "C8-H21", "length_angstrom": 1.083}
{"bond": "C10-H22", "length_angstrom": 1.087}
{"bond": "C10-H23", "length_angstrom": 1.087}
{"bond": "C10-H24", "length_angstrom": 1.087}

{"angle": "C1-C2-C3", "value_degrees": 125.6}
{"angle": "C2-C3-C4", "value_degrees": 115.3}
{"angle": "C2-C3-S6", "value_degrees": 108.9}
{"angle": "C4-C3-S6", "value_degrees": 112.5}
{"angle": "C3-C4-C5", "value_degrees": 113.4}
{"angle": "C3-S6-C7", "value_degrees": 99.9}
{"angle": "S6-C7-C8", "value_degrees": 122.4}
{"angle": "C7-C8-S9", "value_degrees": 124.1}
{"angle": "C8-S9-C10", "value_degrees": 98.9}

### C=C[C@@H](CC)S/C=C/c1ccco1

{"bond": "C1=C2", "length_angstrom": 1.333}
{"bond": "C2-C3", "length_angstrom": 1.492}
{"bond": "C3-C4", "length_angstrom": 1.528}
{"bond": "C4-C5", "length_angstrom": 1.522}
{"bond": "C3-S6", "length_angstrom": 1.829}
{"bond": "S6-C7", "length_angstrom": 1.742}
{"bond": "C7=C8", "length_angstrom": 1.342}
{"bond": "C8-C9", "length_angstrom": 1.445}
{"bond": "C9:C10", "length_angstrom": 1.365}
{"bond": "C10:C11", "length_angstrom": 1.428}
{"bond": "C11:C12", "length_angstrom": 1.356}
{"bond": "C12:O13", "length_angstrom": 1.358}
{"bond": "O13:C9", "length_angstrom": 1.366}
{"bond": "C1-H14", "length_angstrom": 1.083}
{"bond": "C1-H15", "length_angstrom": 1.080}
{"bond": "C2-H16", "length_angstrom": 1.085}
{"bond": "C3-H17", "length_angstrom": 1.092}
{"bond": "C4-H18", "length_angstrom": 1.093}
{"bond": "C4-H19", "length_angstrom": 1.091}
{"bond": "C5-H20", "length_angstrom": 1.089}
{"bond": "C5-H21", "length_angstrom": 1.090}
{"bond": "C5-H22", "length_angstrom": 1.089}
{"bond": "C7-H23", "length_angstrom": 1.085}
{"bond": "C8-H24", "length_angstrom": 1.083}
{"bond": "C10-H25", "length_angstrom": 1.076}
{"bond": "C11-H26", "length_angstrom": 1.075}
{"bond": "C12-H27", "length_angstrom": 1.074}

{"angle": "C1-C2-C3", "value_degrees": 124.2}
{"angle": "C2-C3-C4", "value_degrees": 112.5}
{"angle": "C2-C3-S6", "value_degrees": 110.2}
{"angle": "C4-C3-S6", "value_degrees": 106.7}
{"angle": "C3-C4-C5", "value_degrees": 112.1}
{"angle": "C3-S6-C7", "value_degrees": 100.6}
{"angle": "S6-C7-C8", "value_degrees": 122.6}
{"angle": "C7-C8-C9", "value_degrees": 123.3}
{"angle": "C8-C9-C10", "value_degrees": 134.6}
{"angle": "C8-C9-O13", "value_degrees": 115.7}
{"angle": "C10-C9-O13", "value_degrees": 109.7}
{"angle": "C9-C10-C11", "value_degrees": 106.5}
{"angle": "C10-C11-C12", "value_degrees": 106.1}
{"angle": "C11-C12-O13", "value_degrees": 110.6}

### C=C[C@@H](CC)S/C=C/c1cccs1

{"bond": "C1=C2", "length_angstrom": 1.333}
{"bond": "C2-C3", "length_angstrom": 1.498}
{"bond": "C3-C4", "length_angstrom": 1.523}
{"bond": "C4-C5", "length_angstrom": 1.520}
{"bond": "C3-S6", "length_angstrom": 1.834}
{"bond": "S6-C7", "length_angstrom": 1.743}
{"bond": "C7=C8", "length_angstrom": 1.342}
{"bond": "C8-C9", "length_angstrom": 1.450}
{"bond": "C9:C10", "length_angstrom": 1.373}
{"bond": "C10:C11", "length_angstrom": 1.420}
{"bond": "C11:C12", "length_angstrom": 1.365}
{"bond": "C12:S13", "length_angstrom": 1.714}
{"bond": "S13:C9", "length_angstrom": 1.726}
{"bond": "C1-H14", "length_angstrom": 1.081}
{"bond": "C1-H15", "length_angstrom": 1.080}
{"bond": "C2-H16", "length_angstrom": 1.084}
{"bond": "C3-H17", "length_angstrom": 1.094}
{"bond": "C4-H18", "length_angstrom": 1.092}
{"bond": "C4-H19", "length_angstrom": 1.092}
{"bond": "C5-H20", "length_angstrom": 1.091}
{"bond": "C5-H21", "length_angstrom": 1.088}
{"bond": "C5-H22", "length_angstrom": 1.089}
{"bond": "C7-H23", "length_angstrom": 1.086}
{"bond": "C8-H24", "length_angstrom": 1.084}
{"bond": "C10-H25", "length_angstrom": 1.080}
{"bond": "C11-H26", "length_angstrom": 1.079}
{"bond": "C12-H27", "length_angstrom": 1.076}

{"angle": "C1-C2-C3", "value_degrees": 125.5}
{"angle": "C2-C3-C4", "value_degrees": 115.2}
{"angle": "C2-C3-S6", "value_degrees": 108.9}
{"angle": "C4-C3-S6", "value_degrees": 112.6}
{"angle": "C3-C4-C5", "value_degrees": 113.3}
{"angle": "C3-S6-C7", "value_degrees": 99.9}
{"angle": "S6-C7-C8", "value_degrees": 122.5}
{"angle": "C7-C8-C9", "value_degrees": 125.0}
{"angle": "C8-C9-C10", "value_degrees": 126.4}
{"angle": "C8-C9-S13", "value_degrees": 123.1}
{"angle": "C10-C9-S13", "value_degrees": 110.5}
{"angle": "C9-C10-C11", "value_degrees": 113.2}
{"angle": "C10-C11-C12", "value_degrees": 112.3}
{"angle": "C11-C12-S13", "value_degrees": 111.8}